Geometry (computed, gas phase, Å, at the energy minimum):

**N#Cc1ccc([C@H](CN)CC2CCC2)cc1, C14H18N2**

34
C14H18N2
H 2.531 1.825 3.064
C 1.485 1.049 0.090
H 1.457 2.306 -2.309
C -0.153 -1.282 -1.148
H 1.698 -0.847 3.986
C -0.614 -0.000 -0.837
H -0.593 -0.445 2.180
H -0.635 -3.368 -1.338
H 3.034 0.337 2.236
H 0.035 1.904 -4.137
C -2.337 -2.205 -0.739
C -0.999 -2.379 -1.100
H 0.883 -1.429 -1.424
C 0.315 1.189 -0.887
N -0.301 1.674 -3.212
H 1.445 0.572 -2.610
H 0.917 -1.199 1.637
H 2.147 1.911 -0.046
C 1.250 -0.017 3.444
H 2.077 0.162 -0.160
H -3.854 -0.800 -0.164
C 1.071 0.977 1.545
H -0.266 2.072 -0.606
H 0.401 1.808 1.781
C 2.179 0.897 2.618
N -3.929 -4.248 -0.641
C -1.956 0.158 -0.492
H 0.634 0.565 4.129
C 0.818 1.422 -2.310
C -2.817 -0.930 -0.437
H -0.867 0.840 -3.307
H -2.329 1.146 -0.261
C -3.218 -3.335 -0.685
C 0.488 -0.331 2.139

Rotational constants (GHz): 0.658, 0.363, 0.260

**NC(=O)[C@]12CCOC[C@@H]1C[C@H](SCc1nsnc1Cl)CC2, C13H18ClN3O2S2**

39
C13H18ClN3O2S2
N 2.577 0.788 -2.844
Cl 0.585 2.630 -5.647
C 0.539 0.898 0.132
N -2.818 -0.442 2.533
H -0.159 -3.020 1.233
C 0.387 -2.170 3.118
C -1.589 -1.133 -0.053
H 1.171 0.324 2.833
H -0.030 -1.494 3.875
H 0.120 1.679 0.764
C -0.307 0.741 -1.127
H 0.193 0.046 -1.809
H 2.530 -0.120 1.779
H -2.585 -1.541 0.131
H -3.246 -1.252 2.131
H 1.060 3.693 -2.976
H -1.526 -2.742 2.312
C -0.800 -0.972 1.253
C -1.696 0.189 -0.808
H -2.258 0.051 -1.733
H -2.242 0.919 -0.203
H 1.739 2.887 -1.553
C 1.525 -0.397 2.093
C -0.584 -2.320 1.956
H 1.556 1.184 -0.141
C 1.774 1.719 -3.324
H 0.577 -3.133 3.587
N 2.196 0.569 -5.288
O -1.109 1.003 2.653
O 1.641 -1.687 2.678
H -3.366 0.164 3.115
C 1.566 1.573 -4.731
C 1.142 2.743 -2.450
S 3.017 -0.172 -4.089
H 1.017 -1.176 0.205
S -0.564 2.298 -2.023
C 0.594 -0.428 0.888
H -1.063 -1.868 -0.670
C -1.563 -0.031 2.199

Rotational constants (GHz): 0.490, 0.127, 0.113